## Electron affinities of radicals, computed (isolated molecules, 298.15 K, ±2 kJ/mol)

radical,anion,electron affinity (kJ/mol)
CC(C)CNC(=O)O[CH]C(N)=O,CC(C)CNC(=O)O[CH-]C(N)=O,144.3
CC(C)CNC(=O)O[CH]C=O,CC(C)CNC(=O)O[CH-]C=O,181.8
CC(C)C[N]C(=O)OCC=O,CC(C)C[N-]C(=O)OCC=O,296.3
CC(C)CNC(=O)OCC([NH])=O,CC(C)CNC(=O)OCC([NH-])=O,299.4
CC(C)C[N]C(=O)OCC(N)=O,CC(C)C[N-]C(=O)OCC(N)=O,307.7
CC(C)(C)COC(=O)[N]C[N+](=O)[O-],CC(C)(C)COC(=O)[N-]C[N+](=O)[O-],344.0